Calculated heats of reaction (isolated molecules, 298.15 K, ±0.7 kcal/mol):

| reaction | reaction enthalpy (kcal/mol) | Gibbs energy of reaction (kcal/mol) |
| --- | --- | --- |
| CCCOC(=O)C(C)O + water, O ⇌ lactic acid, CC(O)C(=O)O + 1-propanol, CCCO | 5.4 | 3.9 |
| CCCOC(=O)C(C)O + methane, C ⇌ propane, CCC + COC(=O)C(C)O | 5.8 | 4.1 |
| CN(C)COC(=O)c1cccc(C#N)c1 + chlorine, ClCl ⇌ CN(CCl)COC(=O)c1cccc(C#N)c1 + hydrogen chloride, Cl | -32.0 | -31.5 |
| CN(C)COC(=O)c1cccc(C#N)c1 + chlorine, ClCl ⇌ CN(C)C(Cl)OC(=O)c1cccc(C#N)c1 + hydrogen chloride, Cl | -31.2 | -30.7 |
| O=Cc1cccc(NC(=O)CCl)c1 + water, O ⇌ O=Cc1cccc(NC(=O)CO)c1 + hydrogen chloride, Cl | 3.8 | 3.8 |
| O=Cc1cccc(NC(=O)CCl)c1 + hydrogen, [H][H] ⇌ O=C(CCl)Nc1cccc(CO)c1 | -13.9 | -5.6 |
| CCc1cccnc1SC + chlorine, ClCl ⇌ CCc1cccnc1SCCl + hydrogen chloride, Cl | -26.2 | -25.3 |
| CCc1cccnc1SC + chlorine, ClCl ⇌ CCc1ccc(Cl)nc1SC + hydrogen chloride, Cl | -31.0 | -30.5 |